Computed positions (Å), relaxed molecules. Atoms in no particular order

atom,x (Å),y (Å),z (Å)
H1,-3.922,0.873,-1.022
H2,2.365,1.739,1.988
H3,-3.225,-0.353,-2.065
C4,0.887,0.784,0.772
C5,2.988,-0.099,-0.796
F6,-3.810,-3.012,0.685
H7,-0.765,-1.022,-1.586
C8,-3.092,-0.864,0.040
H9,0.079,1.141,1.399
H10,-1.342,-2.137,0.476
C11,0.606,-0.003,-0.341
H12,-1.439,1.301,-1.991
C13,1.683,-0.436,-1.117
H14,-1.382,-0.627,1.357
C15,-3.102,0.165,-1.111
H16,3.820,-0.436,-1.399
H17,5.928,1.848,1.736
H18,1.496,-1.048,-1.990
C19,-0.807,-0.367,-0.710
C20,4.849,1.736,1.713
F21,-5.052,-1.911,-0.735
C22,2.193,1.132,1.114
H23,-3.643,-0.488,0.902
C24,-1.721,0.811,-1.062
H25,4.383,2.722,1.659
C26,-1.603,-1.083,0.393
O27,4.560,0.966,0.564
C28,3.250,0.688,0.324
C29,-3.762,-2.145,-0.363
H30,4.517,1.228,2.621
H31,-1.673,1.555,-0.263
H32,-3.265,-2.654,-1.191

Bonds of each atom but hydrogen, with their lengths:
C4: H9 1.083, C11 1.392, C22 1.394
C5: C13 1.386, H16 1.081, C28 1.394
F6: C29 1.361
C8: C15 1.544, H23 1.090, C26 1.546, C29 1.501
C11: C4 1.392, C13 1.396, C19 1.505
C13: C5 1.386, C11 1.396, H18 1.082
C15: H1 1.087, H3 1.093, C8 1.544, C24 1.525
C19: H7 1.095, C11 1.505, C24 1.532, C26 1.537
C20: H17 1.085, H25 1.092, O27 1.413, H30 1.092
F21: C29 1.363
C22: H2 1.078, C4 1.394, C28 1.392
C24: H12 1.088, C15 1.525, C19 1.532, H31 1.093
C26: C8 1.546, H10 1.089, H14 1.089, C19 1.537
O27: C20 1.413, C28 1.361
C28: C5 1.394, C22 1.392, O27 1.361
C29: F6 1.361, C8 1.501, F21 1.363, H32 1.092

Aromatic bonds: C4:C11, C4:C22, C5:C13, C5:C28, C11:C13, C22:C28

C8 [C@@H]: H23, C29, C26 clockwise seen from C15

SMILES: COc1ccc([C@@H]2CC[C@@H](C(F)F)C2)cc1

Atoms in the order of the SMILES: C20, O27, C28, C22, C4, C11, C19, C24, C15, C8, C29, F6, F21, C26, C13, C5

atom,x (Å),y (Å),z (Å)
H1,-2.896,-1.976,-2.078
H2,0.972,2.738,1.741
H3,2.703,-0.337,1.318
H4,2.850,1.363,1.756
C5,-1.019,-2.762,-0.249
H6,0.133,2.357,0.224
H7,0.756,-1.276,0.757
C8,0.320,2.019,1.253
C9,2.779,0.996,-0.361
N10,0.930,0.710,1.309
C11,-3.068,-1.645,0.616
C12,2.842,2.473,-0.639
H13,-3.664,-0.731,0.629
H14,2.701,3.711,-2.027
O15,2.598,2.755,-1.935
H16,-1.560,0.660,0.227
H17,-0.126,-2.679,-0.870
H18,-3.694,-2.453,0.235
H19,-0.637,1.993,1.772
H20,-2.786,-1.878,1.642
H21,2.117,0.517,-1.082
C22,0.213,-0.338,0.742
C23,-2.269,-1.169,-1.695
O24,3.108,3.325,0.168
H25,3.787,0.617,-0.548
C26,2.361,0.669,1.074
C27,-1.033,-0.287,0.251
H28,-1.627,-3.577,-0.643
H29,-1.407,-1.057,-2.352
H30,-0.713,-3.033,0.762
C31,-1.822,-1.467,-0.260
H32,-2.847,-0.243,-1.735

Bonds of each atom but hydrogen, with their lengths:
C5: H17 1.091, H28 1.090, H30 1.091, C31 1.524
C8: H2 1.086, H6 1.099, N10 1.445, H19 1.089
C9: C12 1.504, H21 1.090, H25 1.093, C26 1.530
N10: C8 1.445, C22 1.391, C26 1.451
C11: H13 1.091, H18 1.091, H20 1.089, C31 1.533
C12: C9 1.504, O15 1.349, O24 1.203
O15: C12 1.349, H14 0.966
C22: H7 1.084, N10 1.391, C27 1.340
C23: H1 1.091, H29 1.090, C31 1.532, H32 1.092
O24: C12 1.203
C26: H3 1.090, H4 1.089, C9 1.530, N10 1.451
C27: H16 1.084, C22 1.340, C31 1.509
C31: C5 1.524, C11 1.533, C23 1.532, C27 1.509

Double bonds: C12=O24, C22=C27

C22=C27 E: N10 and C31 on opposite sides

SMILES: CN(/C=C/C(C)(C)C)CCC(=O)O

Atoms in the order of the SMILES: C8, N10, C22, C27, C31, C23, C11, C5, C26, C9, C12, O24, O15

atom,x (Å),y (Å),z (Å)
C1,0.167,-1.576,-0.442
H2,-1.147,1.253,0.652
C3,-0.523,1.231,-0.244
N4,-0.250,-2.313,-1.228
H5,0.029,-0.662,1.436
H6,-1.028,0.653,-1.021
H7,1.681,-0.907,0.842
C8,0.676,-0.611,0.555
H9,-0.359,2.244,-0.597
O10,0.754,0.689,0.046

Bonds of each atom but hydrogen, with their lengths:
C1: N4 1.155, C8 1.478
C3: H2 1.092, H6 1.092, H9 1.085, O10 1.417
N4: C1 1.155
C8: C1 1.478, H5 1.094, H7 1.086, O10 1.398
O10: C3 1.417, C8 1.398

Triple bond: C1#N4

SMILES: COCC#N

Atoms in the order of the SMILES: C3, O10, C8, C1, N4

atom,x (Å),y (Å),z (Å)
O1,-0.187,-1.522,-1.608
H2,0.897,-1.184,1.389
S3,0.583,1.049,0.696
C4,0.416,1.565,-1.009
O5,-0.767,1.212,1.312
O6,-1.444,-1.344,1.592
H7,-1.478,-0.362,1.622
H8,-0.419,1.049,-1.476
H9,1.344,1.357,-1.537
C10,-0.283,-1.321,-0.430
O11,-1.474,-1.564,0.165
H12,0.232,2.635,-0.975
H13,1.759,-0.838,-0.145
C14,0.826,-0.732,0.404

Bonds of each atom but hydrogen, with their lengths:
O1: C10 1.199
S3: C4 1.789, O5 1.493, C14 1.821
C4: S3 1.789, H8 1.087, H9 1.088, H12 1.086
O5: S3 1.493
O6: H7 0.983, O11 1.444
C10: O1 1.199, O11 1.353, C14 1.507
O11: O6 1.444, C10 1.353
C14: H2 1.086, S3 1.821, C10 1.507, H13 1.088

Double bonds: O1=C10, S3=O5

SMILES: C[S@@](=O)CC(=O)OO

Atoms in the order of the SMILES: C4, S3, O5, C14, C10, O1, O11, O6

atom,x (Å),y (Å),z (Å)
N1,4.926,3.809,-0.868
C2,2.700,2.519,-1.182
C3,1.552,3.199,-1.596
H4,3.547,0.622,-0.645
H5,-2.429,-0.994,-1.209
C6,-2.004,-2.745,3.323
O7,-0.055,-2.311,-0.153
H8,1.600,4.261,-1.789
H9,-1.613,0.812,-2.477
H10,-0.522,3.026,-2.083
H11,-0.137,-0.443,0.732
C12,2.650,1.145,-0.945
H13,0.137,-2.808,0.651
C14,-1.470,-0.571,-0.932
H15,-2.697,-3.473,2.895
H16,-2.551,-2.289,0.837
H17,1.428,-0.614,-0.949
O18,-1.135,-2.234,2.337
H19,-2.580,-1.942,3.791
C20,1.458,0.455,-1.104
H21,-1.390,-3.232,4.075
C22,-0.991,0.438,-1.670
C23,0.295,1.129,-1.496
H24,-2.380,-0.721,1.667
C25,-1.834,-1.595,1.292
C26,0.367,2.502,-1.759
C27,3.932,3.232,-1.010
C28,-0.804,-1.174,0.266

Bonds of each atom but hydrogen, with their lengths:
N1: C27 1.158
C2: C3 1.397, C12 1.395, C27 1.434
C3: C2 1.397, H8 1.080, C26 1.384
C6: H15 1.092, O18 1.410, H19 1.093, H21 1.086
O7: H13 0.965, C28 1.425
C12: C2 1.395, H4 1.081, C20 1.386
C14: H5 1.084, C22 1.339, C28 1.497
O18: C6 1.410, C25 1.410
C20: C12 1.386, H17 1.081, C23 1.400
C22: H9 1.085, C14 1.339, C23 1.470
C23: C20 1.400, C22 1.470, C26 1.400
C25: H16 1.097, O18 1.410, H24 1.097, C28 1.514
C26: C3 1.384, H10 1.082, C23 1.400
C27: N1 1.158, C2 1.434
C28: O7 1.425, H11 1.094, C14 1.497, C25 1.514

Double bond: C14=C22
Triple bond: N1#C27
Aromatic bonds: C2:C3, C2:C12, C3:C26, C12:C20, C20:C23, C23:C26

C28 [C@@H]: H11, O7, C14 clockwise seen from C25
C14=C22 Z: C28 and C23 on the same side

SMILES: COC[C@@H](O)/C=C\c1ccc(C#N)cc1

Atoms in the order of the SMILES: C6, O18, C25, C28, O7, C14, C22, C23, C20, C12, C2, C27, N1, C3, C26

atom,x (Å),y (Å),z (Å)
H1,-1.622,0.605,2.020
C2,0.878,0.104,-0.063
H3,2.417,2.384,-1.749
C4,-0.544,-1.456,-1.222
H5,-0.337,-2.716,1.132
H6,-0.916,-2.473,-1.118
H7,1.399,0.325,0.864
H8,-1.399,-0.779,-1.341
H9,0.404,0.830,-1.999
C10,-0.210,-1.635,1.212
H11,0.578,-1.477,1.953
C12,0.929,0.997,-1.068
Si13,-1.808,-0.850,1.858
H14,0.062,-1.399,-2.125
H15,2.265,2.256,0.004
H16,0.127,3.268,-0.422
O17,0.870,3.421,-1.011
C18,1.703,2.265,-0.936
H19,-2.142,-1.453,3.164
N20,0.271,-1.133,-0.074
H21,-2.924,-1.088,0.922

Bonds of each atom but hydrogen, with their lengths:
C2: H7 1.086, C12 1.345, N20 1.378
C4: H6 1.088, H8 1.097, H14 1.089, N20 1.444
C10: H5 1.091, H11 1.093, Si13 1.894, N20 1.462
C12: C2 1.345, H9 1.082, C18 1.491
Si13: H1 1.476, C10 1.894, H19 1.477, H21 1.476
O17: H16 0.960, C18 1.427
C18: H3 1.089, C12 1.491, H15 1.095, O17 1.427
N20: C2 1.378, C4 1.444, C10 1.462

Double bond: C2=C12

C2=C12 E: N20 and C18 on opposite sides

SMILES: CN(/C=C/CO)C[SiH3]

Atoms in the order of the SMILES: C4, N20, C2, C12, C18, O17, C10, Si13

atom,x (Å),y (Å),z (Å)
C1,0.953,-2.781,-2.588
H2,-1.183,3.261,2.880
H3,-0.756,0.472,-1.233
H4,0.451,2.585,2.567
C5,-0.379,-1.625,-0.818
H6,-0.767,1.631,3.483
H7,1.151,-3.012,-3.624
H8,0.241,-2.205,-0.131
O9,-0.998,2.662,0.138
C10,-0.127,-0.147,-0.592
H11,1.612,-3.211,-1.846
C12,1.345,0.757,0.613
H13,-1.427,-1.828,-0.586
C14,-0.119,0.338,0.879
C15,-0.070,-2.006,-2.232
H16,-0.269,-0.426,1.638
S17,-1.217,1.700,1.179
O18,-2.530,1.163,1.389
H19,-0.715,-1.588,-2.999
N20,1.286,0.254,-0.648
O21,2.193,1.317,1.255
H22,1.930,0.327,-1.418
C23,-0.605,2.359,2.692

Bonds of each atom but hydrogen, with their lengths:
C1: H7 1.080, H11 1.082, C15 1.332
C5: H8 1.092, C10 1.516, H13 1.092, C15 1.497
O9: S17 1.434
C10: H3 1.091, C5 1.516, C14 1.549, N20 1.470
C12: C14 1.546, N20 1.359, O21 1.202
C14: C10 1.549, C12 1.546, H16 1.087, S17 1.775
C15: C1 1.332, C5 1.497, H19 1.086
S17: O9 1.434, C14 1.775, O18 1.434, C23 1.760
O18: S17 1.434
N20: C10 1.470, C12 1.359, H22 1.006
O21: C12 1.202
C23: H2 1.088, H4 1.087, H6 1.087, S17 1.760

Double bonds: C1=C15, O9=S17, C12=O21, S17=O18

SMILES: C=CC[C@@H]1NC(=O)[C@H]1S(C)(=O)=O

Atoms in the order of the SMILES: C1, C15, C5, C10, N20, C12, O21, C14, S17, C23, O18, O9

atom,x (Å),y (Å),z (Å)
H1,0.387,-0.489,-4.299
C2,1.789,0.355,2.141
C3,-0.335,0.232,1.129
H4,2.457,2.105,3.147
C5,-2.286,-1.015,0.557
H6,0.736,1.152,-0.477
C7,-0.724,0.347,-2.631
O8,0.487,0.760,2.124
H9,-2.762,-1.082,-1.534
C10,-0.989,0.069,-1.177
C11,-0.115,0.545,-0.203
O12,2.255,-0.426,1.362
C13,-1.409,-0.544,1.528
H14,1.153,-0.728,-2.724
H15,-3.134,-1.617,0.849
H16,-1.670,0.370,-3.173
H17,-0.246,-1.694,-3.173
H18,2.040,0.772,4.210
C19,-2.075,-0.713,-0.783
H20,-1.552,-0.761,2.576
H21,-0.274,1.335,-2.735
C22,2.516,1.026,3.265
C23,0.198,-0.702,-3.247
H24,3.550,0.703,3.268

Bonds of each atom but hydrogen, with their lengths:
C2: O8 1.364, O12 1.197, C22 1.497
C3: O8 1.394, C11 1.386, C13 1.384
C5: C13 1.391, H15 1.080, C19 1.390
C7: C10 1.504, H16 1.091, H21 1.091, C23 1.526
O8: C2 1.364, C3 1.394
C10: C7 1.504, C11 1.393, C19 1.395
C11: C3 1.386, H6 1.081, C10 1.393
O12: C2 1.197
C13: C3 1.384, C5 1.391, H20 1.080
C19: C5 1.390, H9 1.083, C10 1.395
C22: C2 1.497, H4 1.087, H18 1.088, H24 1.083
C23: H1 1.090, C7 1.526, H14 1.089, H17 1.089

Double bond: C2=O12
Aromatic bonds: C3:C11, C3:C13, C5:C13, C5:C19, C10:C11, C10:C19

SMILES: CCc1cccc(OC(C)=O)c1

Atoms in the order of the SMILES: C23, C7, C10, C19, C5, C13, C3, O8, C2, C22, O12, C11